**Acidities, calculated (gas phase, 298.15 K, from a machine-learned potential, ±2 kJ/mol)**

N#CCC1C=C1C(F)F

ion formed: atom | deprotonation enthalpy (kJ/mol)
- N#C[CH-]C1C=C1C(F)F: C | 1509

NC(Cc1ccccc1)C(=O)OCC1CC1

- N[C-](Cc1ccccc1)C(=O)OCC1CC1: C | 1535
- [NH-]C(Cc1ccccc1)C(=O)OCC1CC1: N | 1603

O=COB(O)N(CO)Cc1ncno1

- O=COB([O-])N(CO)Cc1ncno1: O | 1417
- O=COB(O)N(C[O-])Cc1ncno1: O | 1498

OCc1cc(C(F)(F)F)n[nH]1

- OCc1cc(C(F)(F)F)n[n-]1: N | 1395
- [O-]Cc1cc(C(F)(F)F)n[nH]1: O | 1469

CC(=O)Nc1ccc(C(N)=O)cc1

- CC(=O)[N-]c1ccc(C(N)=O)cc1: N | 1429
- CC(=O)Nc1ccc(C([NH-])=O)cc1: N | 1468
- [CH2-]C(=O)Nc1ccc(C(N)=O)cc1: C | 1516

CCCC=CO

- CCCC=C[O-]: O | 1486

CC(=O)CC1C=CC1

- CC(=O)[CH-]C1C=CC1: C | 1524
- [CH2-]C(=O)CC1C=CC1: C | 1532

NC(=O)CC#CCC(F)(F)F

- NC(=O)[CH-]C#CCC(F)(F)F: C | 1468
- [NH-]C(=O)CC#CCC(F)(F)F: N | 1487